Reaction enthalpies from bond strengths, computed (gas phase, 298.15 K, bond dissociation enthalpies in kcal/mol, from a machine-learned potential, ±0.6 kcal/mol)

CC(=O)NCNC(=O)NCCc1ccccc1 + ammonia, N -> CC(=O)NN + CNC(=O)NCCc1ccccc1: ΔH 31.8 kcal/mol
  broken: N-C in CC(=O)NCNC(=O)NCCc1ccccc1 94.9, N-H in ammonia, N 107.2
  formed: N-N in CC(=O)NN 76.7, C-H in CNC(=O)NCCc1ccccc1 93.6

COC(=O)c1cccc(CO)n1 + water, O -> O=C(O)c1cccc(CO)n1 + methanol, CO: ΔH 3.7 kcal/mol
  broken: C-O in COC(=O)c1cccc(CO)n1 101.1, O-H in water, O 118.6
  formed: C-O in O=C(O)c1cccc(CO)n1 111.3, O-H in methanol, CO 104.7

COCC(CO)Cc1ccc(Cl)cc1 + bromine, BrBr -> OCC(Br)Cc1ccc(Cl)cc1 + COCBr: ΔH -9.5 kcal/mol
  broken: C-C in COCC(CO)Cc1ccc(Cl)cc1 87.0, Br-Br in bromine, BrBr 46.0
  formed: C-Br in OCC(Br)Cc1ccc(Cl)cc1 73.2, C-Br in COCBr 69.3